Isomers of C11H14NO3P, calculated (isolated molecules, 298.15 K, machine-learned potential, ±0.03 eV)

| isomer | relative enthalpy (eV) |
| --- | --- |
| COC(=O)c1cccc([P@@](C)C/C=N\O)c1 | 0.000 |
| CP(C)/C=N\OC(=O)COc1ccccc1 | 0.688 |
| CP(C)C/C(O)=C/c1ccc([N+](=O)[O-])cc1 | 1.461 |
| CP(C)/C=C/[C@@H](O)c1ccc([N+](=O)[O-])cc1 | 1.915 |